Computed positions (Å) and forces (eV/Å, ±0.009), a distorted molecule. Atoms in the order of the SMILES, hydrogens last

**O=C(C[SiH3])/N=C/F**

Energy above the relaxed shape: 1.044 eV

atom	x (Å)	y (Å)	z (Å)	Fx (eV/Å)	Fy (eV/Å)	Fz (eV/Å)
O1	1.784	-0.401	-0.502	8.611	-4.227	-3.449
C2	0.855	0.049	-0.094	-9.947	4.723	1.866
C3	-0.424	0.363	-0.977	0.351	0.248	5.114
Si4	-1.542	-1.052	-0.922	-2.407	-1.352	1.944
N5	0.602	0.381	1.277	1.298	0.077	0.101
C6	1.627	0.910	1.808	-1.844	-0.411	-0.282
F7	1.531	1.180	3.091	0.740	0.380	0.244
H8	-0.984	1.222	-0.567	0.422	-0.264	-0.259
H9	-0.212	0.460	-1.942	1.349	0.810	-3.936
H10	-0.926	-2.259	-1.416	0.396	-0.444	-0.277
H11	-2.093	-1.379	0.535	0.722	0.420	-1.406
H12	-2.765	-0.788	-1.713	0.164	0.088	-0.109
H13	2.528	1.220	1.286	0.143	-0.046	0.448